Bond strengths, calculated (gas phase, 298.15 K, some bonds left out, ±0.02 eV)

CS(=O)(=O)c1cccc(C(=O)OCC(=O)O)c1

bond	radicals formed	bond dissociation enthalpy (eV)
C-S	[CH3] + O=C(O)COC(=O)c1cccc([S](=O)=O)c1	3.131
C-S	C[S](=O)=O + O=C(O)COC(=O)c1c[c]ccc1	3.589
C-O	CS(=O)(=O)c1cccc(C([O])=O)c1 + [CH2]C(=O)O	3.647
C-C	[CH2]OC(=O)c1cccc(S(C)(=O)=O)c1 + O=[C]O	3.892
C-H	CS(=O)(=O)c1cccc(C(=O)O[CH]C(=O)O)c1 + [H]	4.038
C-O	CS(=O)(=O)c1cccc([C]=O)c1 + [O]CC(=O)O	4.434
C-H	[CH2]S(=O)(=O)c1cccc(C(=O)OCC(=O)O)c1 + [H]	4.528
C-C	CS(=O)(=O)c1c[c]ccc1 + O=[C]OCC(=O)O	4.736
C-O	CS(=O)(=O)c1cccc(C(=O)OC[C]=O)c1 + [OH]	4.743
O-H	CS(=O)(=O)c1cccc(C(=O)OCC([O])=O)c1 + [H]	4.844
C-H	CS(=O)(=O)c1c[c]cc(C(=O)OCC(=O)O)c1 + [H]	4.926
C-H	CS(=O)(=O)c1cc[c]c(C(=O)OCC(=O)O)c1 + [H]	4.968
C-H	CS(=O)(=O)c1[c]ccc(C(=O)OCC(=O)O)c1 + [H]	4.974
C-H	CS(=O)(=O)c1[c]c(C(=O)OCC(=O)O)ccc1 + [H]	5.003

c1cc(CCC23CCCNC2CCC3)n[nH]1

bond	radicals formed	bond dissociation enthalpy (eV)
C-C	[CH2]c1cc[nH]n1 + [CH2]C12CCCNC1CCC2	3.404
C-C	[CH2]Cc1cc[nH]n1 + C1CNC2CCC[C]2C1	3.712
C-H	[CH](CC12CCCNC1CCC2)c1cc[nH]n1 + [H]	3.899
C-H	c1cc(CCC23CCCN[C]2CCC3)n[nH]1 + [H]	3.970
C-H	[CH]1CCC2(CCc3cc[nH]n3)CCCC2N1 + [H]	3.991
N-H	c1cc(CCC23CCC[N]C2CCC3)n[nH]1 + [H]	4.109
C-H	[CH]1CC2NCCCC2(CCc2cc[nH]n2)C1 + [H]	4.187
C-H	[CH]1CCC2NCCCC12CCc1cc[nH]n1 + [H]	4.192
C-H	[CH]1CCC2(CCc3cc[nH]n3)CCCNC12 + [H]	4.255
C-H	[CH](Cc1cc[nH]n1)C12CCCNC1CCC2 + [H]	4.279
C-H	[CH]1CCNC2CCCC12CCc1cc[nH]n1 + [H]	4.286
C-H	[CH]1CNC2CCCC2(CCc2cc[nH]n2)C1 + [H]	4.325
N-H	C1=CC(CCC23CCCNC2CCC3)=N[N]1 + [H]	4.553
C-C	[c]1cc[nH]n1 + [CH2]CC12CCCNC1CCC2	4.696
C-H	[c]1cc(CCC23CCCNC2CCC3)n[nH]1 + [H]	5.164
C-H	[c]1c[nH]nc1CCC12CCCNC1CCC2 + [H]	5.218

CC(CCC(C)(C)C)P(=O)(O)O

bond	radicals formed	bond dissociation enthalpy (eV)
C-C	[CH2]CC(C)P(=O)(O)O + C[C](C)C	3.715
C-C	C[CH]P(=O)(O)O + [CH2]CC(C)(C)C	3.739
C-C	C[C](C)CCC(C)P(=O)(O)O + [CH3]	3.768
C-C	[CH3] + CC(C)(C)CC[CH]P(=O)(O)O	3.809
C-C	[CH2]C(C)P(=O)(O)O + [CH2]C(C)(C)C	3.822
C-P	C[CH]CCC(C)(C)C + O=[P](O)O	3.897
C-H	C[C](CCC(C)(C)C)P(=O)(O)O + [H]	4.141
C-H	CC([CH]CC(C)(C)C)P(=O)(O)O + [H]	4.176
C-H	CC(C[CH]C(C)(C)C)P(=O)(O)O + [H]	4.290
C-H	[CH2]C(CCC(C)(C)C)P(=O)(O)O + [H]	4.366
C-H	[CH2]C(C)(C)CCC(C)P(=O)(O)O + [H]	4.429
O-H	CC(CCC(C)(C)C)P([O])(=O)O + [H]	4.959
O-P	CC(CCC(C)(C)C)[P](=O)O + [OH]	5.236

CS(=O)CC(N=O)C(=O)O

bond	radicals formed	bond dissociation enthalpy (eV)
C-N	CS(=O)C[CH]C(=O)O + [N]=O	1.201
C-S	[CH3] + O=NC(C[S]=O)C(=O)O	2.380
C-C	[CH2]S(C)=O + O=N[CH]C(=O)O	2.481
C-C	CS(=O)C[CH]N=O + O=[C]O	2.486
C-H	CS(=O)C[C](N=O)C(=O)O + [H]	2.881
C-H	CS(=O)[CH]C(N=O)C(=O)O + [H]	4.184
C-H	[CH2]S(=O)CC(N=O)C(=O)O + [H]	4.418
C-O	CS(=O)CC([C]=O)N=O + [OH]	4.743
O-H	CS(=O)CC(N=O)C([O])=O + [H]	4.847

O=CCSCCO

bond	radicals formed	bond dissociation enthalpy (eV)
C-S	[CH2]C=O + OCC[S]	2.914
C-C	[CH]=O + [CH2]SCCO	3.314
C-S	O=CC[S] + [CH2]CO	3.332
C-C	[CH2]SCC=O + [CH2]O	3.540
C-H	O=C[CH]SCCO + [H]	3.693
C-H	O=[C]CSCCO + [H]	3.917
C-H	O=CCSC[CH]O + [H]	3.944
C-H	O=CCS[CH]CO + [H]	4.086
C-O	[CH2]CSCC=O + [OH]	4.092
O-H	[O]CCSCC=O + [H]	4.646

C=CCCCCNC(C)=O

bond	radicals formed	bond dissociation enthalpy (eV)
C-C	[CH2]C=C + [CH2]CCNC(C)=O	3.230
C-C	[CH2]CCC=C + [CH2]NC(C)=O	3.611
C-H	C=C[CH]CCCNC(C)=O + [H]	3.710
C-C	C=CCCCCN[C]=O + [CH3]	3.816
C-C	[CH2]CC=C + [CH2]CNC(C)=O	3.903
C-H	C=CCCC[CH]NC(C)=O + [H]	4.049
C-N	[CH2]CCCC=C + CC([NH])=O	4.153
C-N	C=CCCCC[NH] + C[C]=O	4.168
C-H	[CH2]C(=O)NCCCCC=C + [H]	4.271
C-H	C=CCC[CH]CNC(C)=O + [H]	4.274
C-H	C=CC[CH]CCNC(C)=O + [H]	4.306
C-C	[CH]=C + [CH2]CCCNC(C)=O	4.344
N-H	C=CCCCC[N]C(C)=O + [H]	4.660
C-H	C=[C]CCCCNC(C)=O + [H]	4.672
C-H	[CH]=CCCCCNC(C)=O + [H]	4.816